Calculated positions (Å), displacements from the relaxed shape (Å), forces (kJ/mol/Å, ±0.9) and work on the way back, half of force times distance (kJ/mol), a distorted molecule. Atoms in the order of the SMILES, hydrogens last

# CS(=O)(=O)c1ccnc(C(N)=O)n1

atom x y z dx dy dz Fx Fy Fz work
C1 -1.181 -1.342 -2.410 -0.008 0.035 0.025 50.8 -160.8 -75.0 4.0
S2 -1.326 0.344 -2.151 0.031 -0.002 -0.014 -334.6 -113.9 290.8 7.1
O3 -0.795 1.049 -3.209 -0.024 -0.041 0.004 184.0 197.3 -280.9 6.8
O4 -2.688 0.610 -1.747 0.015 0.001 -0.015 69.9 -5.4 -11.0 -0.6
C5 -0.350 0.603 -0.708 -0.036 -0.020 -0.001 165.7 170.9 74.5 4.7
C6 0.339 1.881 -0.523 0.023 0.034 0.029 -150.2 -188.0 -147.0 7.1
C7 1.057 2.014 0.611 0.025 0.015 -0.015 -44.4 -71.8 39.7 1.4
N8 1.117 1.016 1.521 -0.010 -0.007 -0.011 76.8 114.9 38.4 1.0
C9 0.500 -0.081 1.253 0.003 0.037 0.001 -104.5 -198.7 -46.3 3.9
C10 0.602 -1.260 2.223 -0.023 -0.005 -0.026 105.4 130.3 100.6 2.8
N11 1.319 -0.921 3.354 0.019 -0.008 -0.013 -103.8 -14.5 -171.1 -0.2
O12 0.123 -2.337 1.998 -0.029 0.011 -0.031 -20.0 -39.7 -6.5 -0.2
N13 -0.255 -0.378 0.158 -0.018 -0.012 -0.011 15.0 55.6 6.9 0.5
H14 -1.867 -1.584 -3.240 -0.022 0.008 0.023 35.2 29.0 18.6 0.1
H15 -1.519 -1.918 -1.545 -0.057 0.000 -0.005 31.7 29.1 -2.6 0.9
H16 -0.130 -1.576 -2.706 0.013 0.005 0.004 -86.8 6.4 31.7 0.5
H17 0.280 2.605 -1.318 0.030 -0.012 -0.014 2.2 21.7 9.4 0.2
H18 1.551 2.918 0.830 0.000 -0.004 -0.023 65.8 77.7 34.3 0.5
H19 1.457 -1.619 4.022 0.003 -0.003 -0.043 24.4 -81.7 92.6 1.8
H20 1.718 -0.016 3.438 0.018 -0.019 -0.014 17.4 41.7 2.9 0.3

Sum of the work: 42.5 kJ/mol. Energy above the relaxed shape: 41.7 kJ/mol